**Calculated conformers of C=CC[C@H]1CC[C@H](N(C)C)C1=O (gas phase, atoms numbered as in the SMILES, hydrogens last, from a machine-learned potential, ±0.004 eV)**

conformer	shape	relative energy (eV)
1	C1-C2-C3-C4 -117°; C2-C3-C4-C5 65°; C6-C7-N8-C9 159°	0.000
2	C1-C2-C3-C4 -117°; C2-C3-C4-C5 68°; C6-C7-N8-C9 52°	0.004
3	C1-C2-C3-C4 116°; C2-C3-C4-C5 64°; C6-C7-N8-C9 159°	0.018
4	C1-C2-C3-C4 -101°; C2-C3-C4-C5 -53°; C6-C7-N8-C9 -74°	0.024
5	C1-C2-C3-C4 118°; C2-C3-C4-C5 65°; C6-C7-N8-C9 52°	0.025